**Computed enthalpies of isomers (isolated molecules, 298.15 K)**

C15H21NO2 (±0.3 kcal/mol)

{"isomer": "c1coc(O[C@H]2[C@@H]3CC[C@H]4CCCCN[C@@H]4[C@@H]32)c1", "relative_enthalpy_kcal_per_mol": 0.0}
{"isomer": "c1coc(O[C@H]2[C@@H]3CC[C@H]4CCCCN[C@H]4[C@H]32)c1", "relative_enthalpy_kcal_per_mol": 26.9}
{"isomer": "c1coc(O[C@H]2[C@H]3CC[C@@H]4CCCCN[C@H]4[C@@H]32)c1", "relative_enthalpy_kcal_per_mol": 28.9}
{"isomer": "c1coc(O[C@H]2[C@H]3CC[C@@H]4CCCCN[C@@H]4[C@@H]32)c1", "relative_enthalpy_kcal_per_mol": 31.6}

C13H25NO2 (±0.7 kcal/mol)

{"isomer": "CN(C)[C@H]1CC[C@H](C(=O)O)C[C@@H]1C(C)(C)C", "relative_enthalpy_kcal_per_mol": 0.0}
{"isomer": "NC[C@H]1CCC[C@@]2(CCO)CC[C@H](O)C[C@@H]12", "relative_enthalpy_kcal_per_mol": 9.6}
{"isomer": "OCC[C@]12CCCC[C@H]1CCC[C@@H](CO)N2", "relative_enthalpy_kcal_per_mol": 12.2}
{"isomer": "CCO[C@H]1CN[C@H](C(=O)[C@@H](C)CC(C)C)C1", "relative_enthalpy_kcal_per_mol": 20.9}
{"isomer": "CO[C@H]1CCC[C@H]2NC[C@H](OC)[C@@H](C)[C@H]2C1", "relative_enthalpy_kcal_per_mol": 32.2}
{"isomer": "CN[C@H](O)C[C@H]1C[C@H]2CO[C@H](C)CCC[C@@H]21", "relative_enthalpy_kcal_per_mol": 38.3}

C12H17BO2 (±0.2 kcal/mol)

{"isomer": "OB(O)[C@@H]1CC[C@@H](c2ccccc2)CC1", "relative_enthalpy_kcal_per_mol": 0.0}
{"isomer": "OB(O)[C@@H]1CC[C@H](c2ccccc2)CC1", "relative_enthalpy_kcal_per_mol": 0.3}

C14H27N2O2P (±0.8 kcal/mol)

{"isomer": "CP(C)NC[C@H]1C[C@H]2CCCCN[C@@H]2C[C@@H]1C(=O)O", "relative_enthalpy_kcal_per_mol": 0.0}
{"isomer": "CCO[C@H]1CC[C@H]2[C@@H](C1)C[C@]2(/C=N/OP(C)C)CN", "relative_enthalpy_kcal_per_mol": 69.3}